**Enthalpies of homolysis (computed, gas phase, 298.15 K, ±0.02 eV)**

**CCOC(=O)c1cccc(S)c1**

bond,radicals formed,enthalpy of homolysis (eV)
S-H,CCOC(=O)c1cccc([S])c1 + [H],3.509
C-S,CCOC(=O)c1c[c]ccc1 + [SH],3.807
C-O,[CH2]C + [O]C(=O)c1cccc(S)c1,3.901
C-C,[CH3] + [CH2]OC(=O)c1cccc(S)c1,3.914
C-H,C[CH]OC(=O)c1cccc(S)c1 + [H],4.236
C-O,CC[O] + O=[C]c1cccc(S)c1,4.371
C-H,[CH2]COC(=O)c1cccc(S)c1 + [H],4.459
C-C,CCO[C]=O + Sc1c[c]ccc1,4.651
C-H,CCOC(=O)c1c[c]cc(S)c1 + [H],4.898
C-H,CCOC(=O)c1cc[c]c(S)c1 + [H],4.907
C-H,CCOC(=O)c1[c]c(S)ccc1 + [H],4.938
C-H,CCOC(=O)c1[c]ccc(S)c1 + [H],4.961

**CC(=O)CSCC1CC1**

bond,radicals formed,enthalpy of homolysis (eV)
C-S,[CH2]C(C)=O + [S]CC1CC1,3.013
C-S,CC(=O)C[S] + [CH2]C1CC1,3.200
C-C,C[C]=O + [CH2]SCC1CC1,3.362
C-H,CC(=O)[CH]SCC1CC1 + [H],3.719
C-C,[CH3] + O=[C]CSCC1CC1,3.725
C-C,[CH2]SCC(C)=O + [CH]1CC1,4.036
C-H,CC(=O)CS[CH]C1CC1 + [H],4.056
C-H,[CH2]C(=O)CSCC1CC1 + [H],4.163
C-H,CC(=O)CSC[C]1CC1 + [H],4.654
C-H,CC(=O)CSCC1[CH]C1 + [H],4.713

**CP(COCC1CNCNC1)c1cnsc1**

bond,radicals formed,enthalpy of homolysis (eV)
C-P,C[P]c1cnsc1 + [CH2]OCC1CNCNC1,2.818
C-P,[CH3] + c1nscc1[P]COCC1CNCNC1,3.113
C-O,CP(C[O])c1cnsc1 + [CH2]C1CNCNC1,3.389
C-O,[CH2]P(C)c1cnsc1 + [O]CC1CNCNC1,3.487
C-C,[CH2]OCP(C)c1cnsc1 + [CH]1CNCNC1,3.805
C-H,CP([CH]OCC1CNCNC1)c1cnsc1 + [H],3.985
C-P,C[P]COCC1CNCNC1 + [c]1cnsc1,3.991
C-H,CP(COCC1[CH]NCNC1)c1cnsc1 + [H],4.051
C-H,CP(CO[CH]C1CNCNC1)c1cnsc1 + [H],4.070
C-H,CP(COCC1CN[CH]NC1)c1cnsc1 + [H],4.072
N-H,CP(COCC1C[N]CNC1)c1cnsc1 + [H],4.157
C-H,[CH2]P(COCC1CNCNC1)c1cnsc1 + [H],4.263
C-H,CP(COC[C]1CNCNC1)c1cnsc1 + [H],4.304
C-H,CP(COCC1CNCNC1)c1[c]nsc1 + [H],4.815
C-H,CP(COCC1CNCNC1)c1[c]snc1 + [H],5.043

**CC=NCC(=O)O**

bond,radicals formed,enthalpy of homolysis (eV)
C-N,CC=[N] + [CH2]C(=O)O,3.043
C-C,[CH2]N=CC + O=[C]O,3.477
C-H,CC=N[CH]C(=O)O + [H],3.636
C-H,[CH2]C=NCC(=O)O + [H],3.949
C-C,[CH3] + [CH]=NCC(=O)O,4.044
C-H,C[C]=NCC(=O)O + [H],4.275
C-O,CC=NC[C]=O + [OH],4.777
O-H,CC=NCC([O])=O + [H],4.812

**CC(=O)NCC(=O)C=CCC#N**

bond,radicals formed,enthalpy of homolysis (eV)
C-C,[CH2]NC(C)=O + N#CCC=C[C]=O,3.440
C-H,CC(=O)N[CH]C(=O)C=CCC#N + [H],3.444
C-H,CC(=O)NCC(=O)C=C[CH]C#N + [H],3.475
C-C,[CH3] + N#CCC=CC(=O)CN[C]=O,3.870
C-N,CC([NH])=O + [CH2]C(=O)C=CCC#N,3.919
C-C,[CH]=CC(=O)CNC(C)=O + [CH2]C#N,4.078
C-N,C[C]=O + N#CCC=CC(=O)C[NH],4.223
C-H,[CH2]C(=O)NCC(=O)C=CCC#N + [H],4.271
C-C,CC(=O)NC[C]=O + [CH]=CCC#N,4.319
C-C,[CH2]C=CC(=O)CNC(C)=O + [C]#N,4.410
N-H,CC(=O)[N]CC(=O)C=CCC#N + [H],4.723
C-H,CC(=O)NCC(=O)[C]=CCC#N + [H],4.772
C-H,CC(=O)NCC(=O)C=[C]CC#N + [H],4.828

**CN(C)c1ccc(C(=O)O)o1**

bond,radicals formed,enthalpy of homolysis (eV)
C-N,[CH3] + C[N]c1ccc(C(=O)O)o1,2.737
C-H,[CH2]N(C)c1ccc(C(=O)O)o1 + [H],3.995
O-H,CN(C)c1ccc(C([O])=O)o1 + [H],4.598
C-N,C[N]C + O=C(O)c1cc[c]o1,4.630
C-O,CN(C)c1ccc([C]=O)o1 + [OH],4.658
C-C,CN(C)c1cc[c]o1 + O=[C]O,5.014
C-H,CN(C)c1c[c]c(C(=O)O)o1 + [H],5.212
C-H,CN(C)c1[c]cc(C(=O)O)o1 + [H],5.227

**C=Cc1cccc(C(=O)OCc2ccccc2)c1**

bond,radicals formed,enthalpy of homolysis (eV)
C-O,C=Cc1cccc(C([O])=O)c1 + [CH2]c1ccccc1,3.318
C-H,C=Cc1cccc(C(=O)O[CH]c2ccccc2)c1 + [H],3.728
C-O,C=Cc1cccc([C]=O)c1 + [O]Cc1ccccc1,4.357
C-C,[CH2]OC(=O)c1cccc(C=C)c1 + [c]1ccccc1,4.407
C-H,C=[C]c1cccc(C(=O)OCc2ccccc2)c1 + [H],4.493
C-C,C=Cc1c[c]ccc1 + O=[C]OCc1ccccc1,4.657
C-H,[CH]=Cc1cccc(C(=O)OCc2ccccc2)c1 + [H],4.823
C-H,C=Cc1[c]ccc(C(=O)OCc2ccccc2)c1 + [H],4.866
C-H,C=Cc1cccc(C(=O)OCc2c[c]ccc2)c1 + [H],4.886
C-H,C=Cc1cccc(C(=O)OCc2cc[c]cc2)c1 + [H],4.888
C-H,C=Cc1cccc(C(=O)OCc2[c]cccc2)c1 + [H],4.888
C-H,C=Cc1c[c]cc(C(=O)OCc2ccccc2)c1 + [H],4.892
C-H,C=Cc1[c]c(C(=O)OCc2ccccc2)ccc1 + [H],4.904
C-H,C=Cc1cc[c]c(C(=O)OCc2ccccc2)c1 + [H],4.944
C-C,[CH]=C + O=C(OCc1ccccc1)c1c[c]ccc1,5.033

**CC(C)(O)CC(N)=O**

bond,radicals formed,enthalpy of homolysis (eV)
C-C,[CH3] + C[C](O)CC(N)=O,3.687
C-C,C[C](C)O + [CH2]C(N)=O,3.707
C-C,[CH2]C(C)(C)O + N[C]=O,3.944
C-H,CC(C)(O)[CH]C(N)=O + [H],4.179
C-O,C[C](C)CC(N)=O + [OH],4.296
C-N,CC(C)(O)C[C]=O + [NH2],4.352
C-H,[CH2]C(C)(O)CC(N)=O + [H],4.467
O-H,CC(C)([O])CC(N)=O + [H],4.690
N-H,CC(C)(O)CC([NH])=O + [H],4.922